Dissociation curves, computed (gas phase, molecules kept rigid in the shapes that they have in contact, zero with the same shapes far apart, from a machine-learned potential, ±0.4 kJ/mol)

CC(=O)[C@@H](C)Br and c1ccoc1, C···C:

distance (Å)  interaction energy (kJ/mol)
2.92          -9.2
3.12          -18.3
3.32          -20.4
3.52          -19.2
3.72          -16.9
4.02          -13.0
4.32          -9.8
4.82          -6.1
5.32          -3.9
6.32          -1.8
7.32          -1.0
9.32          -0.3

C#CC#CCC and CC(C)=O, C···C:

distance (Å)  interaction energy (kJ/mol)
2.90          -12.3
3.10          -22.5
3.30          -24.9
3.50          -23.6
3.70          -20.9
4.00          -16.4
4.30          -12.6
4.80          -8.0
5.30          -5.2
6.30          -2.4
7.30          -1.3
9.30          -0.5

CSCCCCl and FC(F)F, S···H:

distance (Å)  interaction energy (kJ/mol)
2.38          -7.8
2.58          -13.3
2.78          -14.6
2.98          -13.8
3.18          -12.2
3.48          -9.6
3.78          -7.2
4.28          -4.5
4.78          -2.8
5.78          -1.2
6.78          -0.5
8.78          -0.1

CSC(=O)CCl and CC=O, Cl···C:

distance (Å)  interaction energy (kJ/mol)
3.53          -12.8
3.73          -22.0
3.93          -24.0
4.13          -22.8
4.33          -20.4
4.63          -16.2
4.93          -12.5
5.43          -8.1
5.93          -5.4
6.93          -2.6
7.93          -1.5
9.93          -0.6

C/C=C/[C@@H](O)Cl and N, H···N:

distance (Å)  interaction energy (kJ/mol)
1.44          -16.3
1.64          -39.9
1.84          -45.0
2.04          -42.3
2.24          -36.7
2.54          -27.7
2.84          -20.3
3.34          -11.9
3.84          -7.1
4.84          -2.9
5.84          -1.3
7.84          -0.4

C[S@@](=O)C[P@@H]Br and Oc1ccccc1, O···H:

distance (Å)  interaction energy (kJ/mol)
1.42          -20.8
1.62          -42.3
1.82          -47.0
2.02          -44.6
2.22          -39.6
2.52          -31.3
2.82          -24.0
3.32          -15.3
3.82          -9.9
4.82          -4.5
5.82          -2.3
7.82          -0.9